A relaxed molecule, calculated positions (bohr). Atoms in the order of the SMILES, hydrogens last

# O=C(/C=C/[C@H](O)c1ccco1)C1CCC1

29
O=C(/C=C/[C@H](O)c1ccco1)C1CCC1
O -0.976 0.878 -4.518
C -0.773 2.074 -2.565
C -1.399 0.968 -0.058
C -2.344 -1.361 0.116
C -3.035 -2.619 2.543
O -2.625 -0.921 4.580
C -1.565 -5.001 2.872
C 0.363 -6.115 1.607
C 0.944 -8.387 2.962
C -0.666 -8.464 4.946
O -2.226 -6.418 4.925
C 0.207 4.735 -2.516
C 1.084 5.959 -4.996
C 3.363 7.074 -3.554
C 2.936 5.080 -1.466
H -1.092 2.093 1.619
H -2.645 -2.439 -1.599
H -5.047 -3.119 2.461
H -2.871 -1.848 6.120
H 1.258 -5.407 -0.075
H 2.372 -9.763 2.517
H -0.944 -9.777 6.469
H -1.109 5.930 -1.465
H 1.645 4.499 -6.331
H -0.206 7.261 -5.923
H 5.186 7.075 -4.500
H 2.964 8.968 -2.862
H 4.060 3.388 -1.795
H 3.137 5.660 0.495

Double bonds: O1=C2, C3=C4
Aromatic bonds: C7:C8, C7:O11, C8:C9, C9:C10, C10:O11

C5 [C@H]: H18, O6, C7 anticlockwise seen from C4
C3=C4 E: C2 and C5 on opposite sides